Calculated reaction energies (isolated molecules, 298.15 K, from a machine-learned potential, ±3 kJ/mol)

reaction: type; heat of reaction (kJ/mol); Gibbs energy of reaction (kJ/mol)
- CC(=O)NCC=CC(=O)O + C=CC=C (1,3-butadiene) -> CC(=O)NCC1CC=CCC1C(=O)O: Diels-Alder reaction with 1,3-butadiene; -170.8; -108.3
- CC(=O)NCC=CC(=O)O + CO (methanol) -> COC(=O)C=CCNC(C)=O + O (water): esterification with methanol; -21.8; -16.2
- CSCC=CC(=O)CC(=O)O + Cl (hydrogen chloride) -> CSCCC(Cl)C(=O)CC(=O)O: addition of hydrogen chloride to the C=C bond; -41.7; 2.0
- CSCC=CC(=O)CC(=O)O + C#N (hydrogen cyanide) -> CSCC=CC(O)(C#N)CC(=O)O: addition of hydrogen cyanide to the carbonyl group; -39.2; 9.3
- CC#Cc1ccc(-c2ccc(OC)cc2)s1 + C (methane) -> C#CC (propyne) + COc1ccc(-c2ccc(C)s2)cc1: exchange of groups with methane; 32.2; 28.6
- CC#Cc1ccc(-c2ccc(OC)cc2)s1 + ClCl (chlorine) -> CC#Cc1cc(Cl)c(-c2ccc(OC)cc2)s1 + Cl (hydrogen chloride): chlorination of the aromatic ring; -114.1; -111.4
- C=CC(OCC=CF)C(=O)OC + [H][H] (hydrogen) -> CCC(OCC=CF)C(=O)OC: hydrogenation of the C=C bond; -134.7; -98.8
- C=CC(OCC=CF)C(=O)OC + C (methane) -> C=CC (propene) + COC(=O)COCC=CF: exchange of groups with methane; 16.3; 7.9